Enthalpies of homolysis, computed (isolated molecules, 298.15 K, some bonds left out, ±1.9 kJ/mol):

O=Cc1nc(S)cs1:

bond	radicals formed	enthalpy of homolysis (kJ/mol)
S-H	O=Cc1nc([S])cs1 + [H]	340.2
C-S	O=Cc1n[c]cs1 + [SH]	374.3
C-H	O=[C]c1nc(S)cs1 + [H]	388.2
C-H	O=Cc1nc(S)[c]s1 + [H]	498.4

O=[N+]([O-])c1csc(S)n1:

bond	radicals formed	enthalpy of homolysis (kJ/mol)
C-N	O=[N+][O-] + Sc1n[c]cs1	296.1
S-H	O=[N+]([O-])c1csc([S])n1 + [H]	340.7
C-S	O=[N+]([O-])c1cs[c]n1 + [SH]	368.0
C-H	O=[N+]([O-])c1[c]sc(S)n1 + [H]	506.4

O=[N+]([O-])c1nccs1:

bond	radicals formed	enthalpy of homolysis (kJ/mol)
C-N	O=[N+][O-] + [c]1nccs1	273.5
C-H	O=[N+]([O-])c1n[c]cs1 + [H]	483.1
C-H	O=[N+]([O-])c1nc[c]s1 + [H]	496.0

OCc1csc(Cl)n1:

bond	radicals formed	enthalpy of homolysis (kJ/mol)
C-H	O[CH]c1csc(Cl)n1 + [H]	341.6
C-O	[OH] + [CH2]c1csc(Cl)n1	343.6
C-Cl	OCc1cs[c]n1 + [Cl]	390.4
C-C	[CH2]O + Clc1n[c]cs1	432.4
O-H	[O]Cc1csc(Cl)n1 + [H]	441.3
C-H	OCc1[c]sc(Cl)n1 + [H]	496.8